Distorted molecules: calculated forces (kJ/mol/Å, ±0.9) and positions (Å); atoms in the order of the SMILES, hydrogens last

**C=CO[C@H](/C=C/C#CC)C1CCC1**

Energy above the relaxed shape: 176.2 kJ/mol

atom Fx Fy Fz x y z
C1 287.1 465.1 291.6 -0.816 -0.246 3.114
C2 -63.0 -259.4 409.1 -0.088 0.894 2.722
O3 -33.2 96.0 -206.4 0.206 1.257 1.510
C4 111.7 185.9 -113.1 -0.564 0.612 0.480
C5 -137.0 -109.8 -63.3 0.101 -0.595 0.038
C6 153.0 -273.2 -30.3 1.266 -1.011 0.463
C7 3.2 119.8 51.2 1.829 -2.299 -0.026
C8 -56.2 125.9 44.9 2.424 -3.308 -0.345
C9 -315.6 -201.1 -91.8 3.114 -4.489 -0.773
C10 94.0 203.6 163.0 -0.561 1.557 -0.756
C11 -246.9 150.2 -15.7 -1.417 1.223 -1.932
C12 387.0 -402.1 206.4 -1.865 2.841 -2.042
C13 -40.6 294.8 120.0 -1.375 2.856 -0.582
H14 1.6 12.2 -123.6 -0.897 -0.392 4.220
H15 -146.4 -209.4 -214.7 -1.283 -0.885 2.502
H16 -106.4 -94.8 -143.5 0.469 1.510 3.525
H17 -32.0 -9.5 14.6 -1.583 0.473 0.810
H18 32.1 7.0 7.4 -0.466 -1.171 -0.697
H19 20.0 23.7 6.1 1.791 -0.532 1.266
H20 43.7 -14.0 37.0 3.364 -5.135 0.047
H21 146.7 104.5 100.0 2.345 -5.120 -1.408
H22 147.6 25.4 -83.2 3.915 -4.270 -1.399
H23 -112.0 -108.4 29.3 0.489 1.914 -1.034
H24 47.7 -93.5 -115.6 -0.945 0.854 -2.788
H25 122.9 37.6 -35.1 -2.365 0.667 -1.650
H26 -385.5 80.9 -70.2 -2.809 2.923 -2.333
H27 101.7 83.6 -110.5 -1.199 3.331 -2.674
H28 29.4 -15.7 -13.9 -2.229 2.725 0.103
H29 -54.6 -225.6 -50.1 -0.893 3.892 -0.253

**C=C[C@H](CCl)S/C=C/C(F)F**

Energy above the relaxed shape: 167.9 kJ/mol

atom Fx Fy Fz x y z
C1 0.8 -144.5 -36.0 -0.161 2.390 -0.940
C2 -404.7 134.9 696.6 -0.200 1.306 -1.780
C3 241.8 117.7 -828.2 -1.123 0.105 -1.394
C4 -254.1 120.8 660.1 -2.142 0.241 -0.490
Cl5 72.9 -73.2 -23.8 -3.416 1.533 -0.784
S6 -7.3 -71.3 41.4 -0.109 -1.336 -1.271
C7 -10.4 -65.4 -92.9 0.729 -0.899 0.186
C8 99.1 -5.0 145.6 1.237 -1.825 0.968
C9 -214.3 334.4 198.0 2.099 -1.525 2.131
F10 34.8 -133.2 -14.1 2.092 -0.101 2.277
F11 37.5 -15.1 -133.5 1.527 -1.954 3.338
H12 13.4 -40.7 -80.5 -0.728 2.508 0.002
H13 33.0 54.5 -38.3 0.548 3.168 -1.094
H14 271.4 -48.6 -403.7 0.355 1.255 -2.579
H15 96.6 1.9 173.2 -1.664 -0.079 -2.446
H16 0.7 49.7 8.6 -2.668 -0.714 -0.358
H17 -118.2 -85.7 -199.7 -1.677 0.570 0.571
H18 25.9 104.2 29.6 0.934 0.127 0.289
H19 -48.4 -157.1 -60.6 1.019 -2.840 0.919
H20 129.3 -78.7 -41.8 3.112 -1.776 2.194